**Bonds broken and formed (computed, isolated molecules, 298.15 K, bond dissociation enthalpies in kJ/mol, ±2 kJ/mol)**

SCC=NCBr + methane, C → CC=NCBr + methanethiol, CS
Broken: C-C in SCC=NCBr 359.3, C-H in methane, C 438.0
Formed: C-C in CC=NCBr 388.6, C-H in methanethiol, CS 396.7
ΔH = 797.3 - 785.3 = 12.0 kJ/mol

SCN=CCCc1ccccc1 + chloromethane, CCl → methane, C + SC(Cl)N=CCCc1ccccc1
Broken: H-C in SCN=CCCc1ccccc1 347.2, C-Cl in chloromethane, CCl 349.7
Formed: H-C in methane, C 438.0, C-Cl in SC(Cl)N=CCCc1ccccc1 281.9
ΔH = 696.9 - 719.9 = -23.0 kJ/mol

SCN=CCc1ccccc1 + hydrogen chloride, Cl → SCN=CCCl + benzene, c1ccccc1
Broken: C-C in SCN=CCc1ccccc1 383.1, Cl-H in hydrogen chloride, Cl 431.1
Formed: C-Cl in SCN=CCCl 298.9, C-H in benzene, c1ccccc1 471.0
ΔH = 814.2 - 769.9 = 44.3 kJ/mol

C#CCCCCCC#C + chlorine, ClCl → chloroacetylene, C#CCl + C#CCCCCCCl
Broken: C-C in C#CCCCCCC#C 524.3, Cl-Cl in chlorine, ClCl 242.0
Formed: C-Cl in chloroacetylene, C#CCl 458.6, C-Cl in C#CCCCCCCl 356.2
ΔH = 766.3 - 814.8 = -48.5 kJ/mol

C#CCCCCCC(=O)O + chlorine, ClCl → C#CCC(Cl)CCCC(=O)O + hydrogen chloride, Cl
Broken: C-H in C#CCCCCCC(=O)O 418.8, Cl-Cl in chlorine, ClCl 242.0
Formed: C-Cl in C#CCC(Cl)CCCC(=O)O 361.5, H-Cl in hydrogen chloride, Cl 431.1
ΔH = 660.8 - 792.6 = -131.8 kJ/mol